**Enthalpies of isomers, calculated (isolated molecules, 298.15 K)**

C16H16O3S (±0.04 eV):

isomer: enthalpy above the lowest of these (eV)
C=Cc1ccc(CCO)c2ccc(OCS)c(C=O)c12: 0.422
O=C(Oc1cccc2cscc12)[C@@H]1O[C@H]2CCCC[C@H]21: 0.000

C13H13NO4 (±0.012 eV):

O=C(O)C/C=C(\c1ccc([N+](=O)[O-])cc1)C1CC1: 0.013
O=C(O)C/C=C(/c1ccc([N+](=O)[O-])cc1)C1CC1: 0.000

C11H14N2O2 (±0.011 eV):

CN1[C@@H](C(=O)c2ccccc2)CO[C@@H]1N: 0.036
CN1[C@@H](N)OC[C@H]1C(=O)c1ccccc1: 0.000

C15H23N5O3 (±0.014 eV):

CC(C)[C@@H]1C[C@@H]2C[C@H](CO)[C@@]2(/C(=N\O)C(=O)Nc2cc[nH]n2)N1: 1.456
CC(C)[C@@H]1C[C@@H]2C[C@@H](CO)[C@@]2(/C(=N\O)C(=O)Nc2cc[nH]n2)N1: 1.413
CC(C)[C@@H]1C[C@@H]2C[C@@H](CO)[C@]2(/C(=N\O)C(=O)Nc2cc[nH]n2)N1: 0.146
CC(C)[C@@H]1C[C@@H]2C[C@@H](CO)[C@]2(/C(=N/O)C(=O)Nc2cc[nH]n2)N1: 0.000

C11H13NO3S (±0.011 eV):

C=CO[C@@H](/C=C\c1ccncc1)S(C)(=O)=O: 0.096
C=CO[C@@H](/C=C/c1ccncc1)S(C)(=O)=O: 0.000

C12H11NO4S (±0.012 eV):

C=C[C@@H](S/C=C/C(=O)O)c1ccc([N+](=O)[O-])cc1: 0.008
C=C[C@@H](S/C=C\C(=O)O)c1ccc([N+](=O)[O-])cc1: 0.000